**Calculated bond strengths (isolated molecules, 298.15 K, some bonds left out, machine-learned potential, ±3 kJ/mol)**

CC(Oc1cnsc1F)S(C)(=O)=O:

bond: radicals formed, bond dissociation enthalpy (kJ/mol)
C-F: CC(Oc1[c]snc1)S(C)(=O)=O + [F], 506
C-H: CC(Oc1[c]nsc1F)S(C)(=O)=O + [H], 463
C-H: [CH2]S(=O)(=O)C(C)Oc1cnsc1F + [H], 437
C-H: [CH2]C(Oc1cnsc1F)S(C)(=O)=O + [H], 426
C-O: CC([O])S(C)(=O)=O + Fc1[c]cns1, 425
C-H: C[C](Oc1cnsc1F)S(C)(=O)=O + [H], 405
C-C: [CH3] + CS(=O)(=O)[CH]Oc1cnsc1F, 382
C-S: CC(Oc1cnsc1F)[S](=O)=O + [CH3], 296
C-S: C[CH]Oc1cnsc1F + C[S](=O)=O, 279
C-O: C[CH]S(C)(=O)=O + [O]c1cnsc1F, 261

CC(Oc1nc(C(F)F)no1)C1Cc2cnncc2C1:

C-O: CC([O])C1Cc2cnncc2C1 + FC(F)c1n[c]on1, 488
C-F: CC(Oc1nc([CH]F)no1)C1Cc2cnncc2C1 + [F], 456
C-C: CC(Oc1n[c]no1)C1Cc2cnncc2C1 + F[CH]F, 455
C-H: CC(Oc1nc(C(F)F)no1)C1Cc2[c]nncc2C1 + [H], 452
C-H: [CH2]C(Oc1nc(C(F)F)no1)C1Cc2cnncc2C1 + [H], 430
C-H: C[C](Oc1nc(C(F)F)no1)C1Cc2cnncc2C1 + [H], 418
C-H: CC(Oc1nc([C](F)F)no1)C1Cc2cnncc2C1 + [H], 412
C-H: CC(Oc1nc(C(F)F)no1)[C]1Cc2cnncc2C1 + [H], 403
C-C: [CH3] + FC(F)c1noc(O[CH]C2Cc3cnncc3C2)n1, 384
C-H: CC(Oc1nc(C(F)F)no1)C1[CH]c2cnncc2C1 + [H], 369
C-C: C[CH]Oc1nc(C(F)F)no1 + [CH]1Cc2cnncc2C1, 366
C-O: C[CH]C1Cc2cnncc2C1 + [O]c1nc(C(F)F)no1, 310

CC(Oc1nc(P(C)CC(F)F)ns1)C(F)F:

C-F: CC(Oc1nc(P(C)C[CH]F)ns1)C(F)F + [F], 500
C-F: CC([CH]F)Oc1nc(P(C)CC(F)F)ns1 + [F], 499
C-O: CC([O])C(F)F + CP(CC(F)F)c1n[c]sn1, 447
C-H: [CH2]C(Oc1nc(P(C)CC(F)F)ns1)C(F)F + [H], 436
C-H: CC(Oc1nc(P(C)CC(F)F)ns1)[C](F)F + [H], 431
C-H: C[C](Oc1nc(P(C)CC(F)F)ns1)C(F)F + [H], 422
C-H: CC(Oc1nc(P(C)C[C](F)F)ns1)C(F)F + [H], 418
C-H: [CH2]P(CC(F)F)c1nsc(OC(C)C(F)F)n1 + [H], 412
C-H: CC(Oc1nc(P(C)[CH]C(F)F)ns1)C(F)F + [H], 412
C-C: [CH3] + CP(CC(F)F)c1nsc(O[CH]C(F)F)n1, 390
C-C: C[CH]Oc1nc(P(C)CC(F)F)ns1 + F[CH]F, 386
C-C: [CH2]P(C)c1nsc(OC(C)C(F)F)n1 + F[CH]F, 381
C-P: CC(Oc1n[c]ns1)C(F)F + C[P]CC(F)F, 370
C-P: C[P]c1nsc(OC(C)C(F)F)n1 + [CH2]C(F)F, 303
C-P: CC(Oc1nc([P]CC(F)F)ns1)C(F)F + [CH3], 303
C-O: C[CH]C(F)F + CP(CC(F)F)c1nsc([O])n1, 280

CC(Oc1nnc(C#N)n1C(=O)c1nnno1)C(C)(C)C:

C-C: CC(Oc1nn[c]n1C(=O)c1nnno1)C(C)(C)C + [C]#N, 549
C-O: CC([O])C(C)(C)C + N#Cc1nn[c]n1C(=O)c1nnno1, 480
C-H: [CH2]C(C)(C)C(C)Oc1nnc(C#N)n1C(=O)c1nnno1 + [H], 429
C-H: [CH2]C(Oc1nnc(C#N)n1C(=O)c1nnno1)C(C)(C)C + [H], 428
C-H: C[C](Oc1nnc(C#N)n1C(=O)c1nnno1)C(C)(C)C + [H], 419
C-C: [CH3] + CC(C)(C)[CH]Oc1nnc(C#N)n1C(=O)c1nnno1, 383
C-C: C[CH]Oc1nnc(C#N)n1C(=O)c1nnno1 + C[C](C)C, 371
C-C: C[C](C)C(C)Oc1nnc(C#N)n1C(=O)c1nnno1 + [CH3], 359
C-N: CC(OC1=NN=C(C#N)[N]1)C(C)(C)C + O=[C]c1nnno1, 307
C-O: C[CH]C(C)(C)C + N#Cc1nnc([O])n1C(=O)c1nnno1, 298

CC(S)C1CCCC1:

C-H: [CH2]C(S)C1CCCC1 + [H], 420
C-H: CC(S)C1[CH]CCC1 + [H], 404
C-H: CC(S)C1C[CH]CC1 + [H], 402
C-H: C[C](S)C1CCCC1 + [H], 389
C-H: CC(S)[C]1CCCC1 + [H], 389
S-H: CC([S])C1CCCC1 + [H], 366
C-C: [CH3] + S[CH]C1CCCC1, 351
C-C: C[CH]S + [CH]1CCCC1, 334
C-S: C[CH]C1CCCC1 + [SH], 310

CC(S)Oc1ccnn1CCO:

C-H: CC(S)Oc1[c]cnn1CCO + [H], 504
C-H: CC(S)Oc1c[c]nn1CCO + [H], 490
O-H: CC(S)Oc1ccnn1CC[O] + [H], 453
C-O: CC([O])S + OCCn1[c]ccn1, 442
C-H: [CH2]C(S)Oc1ccnn1CCO + [H], 430
C-O: [CH2]Cn1nccc1OC(C)S + [OH], 410
C-H: CC(S)Oc1ccnn1C[CH]O + [H], 396
C-H: CC(S)Oc1ccnn1[CH]CO + [H], 395
C-H: C[C](S)Oc1ccnn1CCO + [H], 394
C-C: [CH3] + OCCn1nccc1O[CH]S, 368
S-H: CC([S])Oc1ccnn1CCO + [H], 367
C-N: CC(S)OC1=CC=N[N]1 + [CH2]CO, 366
C-C: [CH2]n1nccc1OC(C)S + [CH2]O, 351
C-S: C[CH]Oc1ccnn1CCO + [SH], 305
C-O: C[CH]S + [O]c1ccnn1CCO, 221

CC(S)c1ccc2nsnc2c1:

C-H: CC(S)c1c[c]c2nsnc2c1 + [H], 480
C-H: CC(S)c1[c]c2nsnc2cc1 + [H], 479
C-H: CC(S)c1[c]cc2nsnc2c1 + [H], 473
C-H: [CH2]C(S)c1ccc2nsnc2c1 + [H], 426
C-C: C[CH]S + [c]1ccc2nsnc2c1, 406
S-H: CC([S])c1ccc2nsnc2c1 + [H], 369
C-H: C[C](S)c1ccc2nsnc2c1 + [H], 345
C-C: [CH3] + S[CH]c1ccc2nsnc2c1, 302
C-S: C[CH]c1ccc2nsnc2c1 + [SH], 251

CC(c1cc(CO)c(C#N)c([N+](=O)[O-])n1)C(N)O:

C-C: CC(c1cc(CO)[c]c([N+](=O)[O-])n1)C(N)O + [C]#N, 546
C-H: CC(c1[c]c(CO)c(C#N)c([N+](=O)[O-])n1)C(N)O + [H], 481
O-H: CC(c1cc(C[O])c(C#N)c([N+](=O)[O-])n1)C(N)O + [H], 445
O-H: CC(c1cc(CO)c(C#N)c([N+](=O)[O-])n1)C(N)[O] + [H], 443
C-C: C[CH]C(N)O + N#Cc1c(CO)c[c]nc1[N+](=O)[O-], 435
C-C: CC(c1c[c]c(C#N)c([N+](=O)[O-])n1)C(N)O + [CH2]O, 430
C-H: [CH2]C(c1cc(CO)c(C#N)c([N+](=O)[O-])n1)C(N)O + [H], 428
N-H: CC(c1cc(CO)c(C#N)c([N+](=O)[O-])n1)C([NH])O + [H], 426
C-H: CC([C](N)O)c1cc(CO)c(C#N)c([N+](=O)[O-])n1 + [H], 394
C-O: CC([CH]N)c1cc(CO)c(C#N)c([N+](=O)[O-])n1 + [OH], 391
C-N: CC([CH]O)c1cc(CO)c(C#N)c([N+](=O)[O-])n1 + [NH2], 366
C-O: [CH2]c1cc(C(C)C(N)O)nc([N+](=O)[O-])c1C#N + [OH], 343
C-H: CC(c1cc([CH]O)c(C#N)c([N+](=O)[O-])n1)C(N)O + [H], 338
C-C: [CH3] + N#Cc1c(CO)cc([CH]C(N)O)nc1[N+](=O)[O-], 331
C-C: C[CH]c1cc(CO)c(C#N)c([N+](=O)[O-])n1 + N[CH]O, 314